Isomers (computed, isolated molecules, 298.15 K):

C5H11BNO2P (±0.2 kcal/mol):

{"isomer": "CP(C)/C=C/C=N/B(O)O", "enthalpy_above_the_lowest_of_these_kcal_per_mol": 0.0}
{"isomer": "CP(C)/C=C/C=N\\B(O)O", "enthalpy_above_the_lowest_of_these_kcal_per_mol": 0.8}
{"isomer": "CP(C)/C=C\\C=N\\B(O)O", "enthalpy_above_the_lowest_of_these_kcal_per_mol": 1.9}

C4H7BrN2O (±0.18 kcal/mol):

{"isomer": "NC(=O)C/N=C\\CBr", "enthalpy_above_the_lowest_of_these_kcal_per_mol": 3.0}
{"isomer": "NC(=O)C/N=C/CBr", "enthalpy_above_the_lowest_of_these_kcal_per_mol": 0.0}

C14H20N2S (±0.7 kcal/mol):

{"isomer": "C(=C\\[C@H]1SCC[C@H]2CCCC[C@@H]21)/c1c[nH]cn1", "enthalpy_above_the_lowest_of_these_kcal_per_mol": 0.0}
{"isomer": "c1ccc(S[C@]23CCN[C@H]2CCCCN3)cc1", "enthalpy_above_the_lowest_of_these_kcal_per_mol": 9.0}
{"isomer": "CN(c1cccnc1)[C@H]1SC[C@H]2CCCC[C@@H]21", "enthalpy_above_the_lowest_of_these_kcal_per_mol": 4.5}

C11H21F2N3O3S (±0.3 kcal/mol):

{"isomer": "NN[C@H]1C[C@H](S(N)(=O)=O)C[C@]2(C(F)F)CCOCC[C@@H]12", "enthalpy_above_the_lowest_of_these_kcal_per_mol": 0.0}
{"isomer": "NN[C@H]1C[C@H](S(N)(=O)=O)C[C@@]2(C(F)F)CCOCC[C@@H]12", "enthalpy_above_the_lowest_of_these_kcal_per_mol": 0.9}
{"isomer": "NN[C@H]1C[C@@H](S(N)(=O)=O)C[C@]2(C(F)F)CCOCC[C@H]12", "enthalpy_above_the_lowest_of_these_kcal_per_mol": 0.3}
{"isomer": "NN[C@H]1C[C@H](S(N)(=O)=O)C[C@@]2(C(F)F)CCOCC[C@H]12", "enthalpy_above_the_lowest_of_these_kcal_per_mol": 2.9}

C13H22N2O2 (±0.3 kcal/mol):

{"isomer": "O=C(N[C@H]1CCCO1)[C@@H]1CC[C@H]2CCCN[C@H]21", "enthalpy_above_the_lowest_of_these_kcal_per_mol": 2.6}
{"isomer": "O=C(N[C@H]1CCCO1)[C@H]1CC[C@@H]2CCCN[C@H]21", "enthalpy_above_the_lowest_of_these_kcal_per_mol": 0.5}
{"isomer": "O=C(N[C@H]1CCCO1)[C@@H]1CC[C@@H]2CCCN[C@H]21", "enthalpy_above_the_lowest_of_these_kcal_per_mol": 0.0}
{"isomer": "O=C(N[C@H]1CCCO1)[C@@H]1CC[C@H]2CCCN[C@@H]21", "enthalpy_above_the_lowest_of_these_kcal_per_mol": 0.8}

C17H20N4O (±0.3 kcal/mol):

{"isomer": "Oc1cccc(/N=C\\[C@H]2CCC[C@H]2NCc2cccnn2)c1", "enthalpy_above_the_lowest_of_these_kcal_per_mol": 1.3}
{"isomer": "Oc1cccc(/N=C/[C@H]2CCC[C@@H]2NCc2cccnn2)c1", "enthalpy_above_the_lowest_of_these_kcal_per_mol": 0.0}
{"isomer": "Oc1cccc(/N=C/[C@H]2CCC[C@H]2NCc2cccnn2)c1", "enthalpy_above_the_lowest_of_these_kcal_per_mol": 1.4}
{"isomer": "Oc1cccc(/N=C\\[C@H]2CCC[C@@H]2NCc2cccnn2)c1", "enthalpy_above_the_lowest_of_these_kcal_per_mol": 1.1}

C14H17FO (±0.3 kcal/mol):

{"isomer": "O=Cc1cccc(CC[C@H]2CC[C@H](F)C2)c1", "enthalpy_above_the_lowest_of_these_kcal_per_mol": 0.4}
{"isomer": "O=Cc1cccc(CC[C@H]2CC[C@@H](F)C2)c1", "enthalpy_above_the_lowest_of_these_kcal_per_mol": 0.0}

C9H16 (±0.19 kcal/mol):

{"isomer": "CC/C=C/[C@H]1C[C@@H]1CC", "enthalpy_above_the_lowest_of_these_kcal_per_mol": 0.3}
{"isomer": "CC/C=C/[C@H]1C[C@H]1CC", "enthalpy_above_the_lowest_of_these_kcal_per_mol": 0.0}
{"isomer": "CC/C=C\\[C@H]1C[C@H]1CC", "enthalpy_above_the_lowest_of_these_kcal_per_mol": 1.2}
{"isomer": "CC/C=C\\[C@H]1C[C@@H]1CC", "enthalpy_above_the_lowest_of_these_kcal_per_mol": 1.7}